Computed reaction enthalpies from bond strengths (isolated molecules, 298.15 K, bond dissociation enthalpies in kcal/mol, ±0.6 kcal/mol)

C=CCC(=NO)c1ccc(N)cc1 + chloromethane (CCl) → propene (C=CC) + Nc1ccc(C(CCl)=NO)cc1; broken C-C in C=CCC(=NO)c1ccc(N)cc1 88.4, C-Cl in chloromethane (CCl) 83.6; formed C-C in propene (C=CC) 101.1, C-Cl in Nc1ccc(C(CCl)=NO)cc1 70.1; ΔH 172.0 - 171.2 = 0.8 kcal/mol

C=CCC(=NO)c1ccc([N+](=O)[O-])cc1 + chloromethane (CCl) → CCC(=NO)c1ccc([N+](=O)[O-])cc1 + vinyl chloride (C=CCl); broken C-C in C=CCC(=NO)c1ccc([N+](=O)[O-])cc1 88.0, C-Cl in chloromethane (CCl) 83.6; formed C-C in CCC(=NO)c1ccc([N+](=O)[O-])cc1 77.3, C-Cl in vinyl chloride (C=CCl) 94.6; ΔH 171.6 - 171.9 = -0.3 kcal/mol

C=CCC(=NO)c1ccccc1 + hydrogen sulfide (S) → C=CCC(=NO)c1cccc(S)c1 + hydrogen ([H][H]); broken C-H in C=CCC(=NO)c1ccccc1 112.6, S-H in hydrogen sulfide (S) 90.9; formed C-S in C=CCC(=NO)c1cccc(S)c1 87.7, H-H in hydrogen ([H][H]) 104.1; ΔH 203.5 - 191.8 = 11.7 kcal/mol